**Conformers (computed, gas phase, atoms numbered as in the SMILES, hydrogens last, from a machine-learned potential, ±0.004 eV)**

OCN[C@H]1CCCc2ncoc2O[C@@H]1C(F)F

conformer: shape | energy above the lowest (eV)
- 1: H18-O1-C2-N3 178°; O1-C2-N3-C4 -64°; C2-N3-C4-C5 91°; O13-C14-C15-F16 -58° | 0.000
- 2: H18-O1-C2-N3 50°; O1-C2-N3-C4 73°; C2-N3-C4-C5 73°; O13-C14-C15-F16 -74° | 0.046
- 3: H18-O1-C2-N3 44°; O1-C2-N3-C4 73°; C2-N3-C4-C5 75°; O13-C14-C15-F16 144° | 0.061
- 4: H18-O1-C2-N3 -61°; O1-C2-N3-C4 -59°; C2-N3-C4-C5 -63°; O13-C14-C15-F16 59° | 0.062
- 5: H18-O1-C2-N3 -55°; O1-C2-N3-C4 178°; C2-N3-C4-C5 75°; O13-C14-C15-F16 -73° | 0.067

OCN[C@H]1NCCO1

- 1: H9-O1-C2-N3 -49°; O1-C2-N3-C4 72°; C2-N3-C4-N5 177°; hydrogen bond O1-H···O8 2.09 Å | 0.000
- 2: H9-O1-C2-N3 54°; O1-C2-N3-C4 -76°; C2-N3-C4-N5 -83°; hydrogen bond O1-H···O8 2.03 Å | 0.014
- 3: H9-O1-C2-N3 -57°; O1-C2-N3-C4 87°; C2-N3-C4-N5 -60°; hydrogen bond O1-H···N5 2.20 Å | 0.093
- 4: H9-O1-C2-N3 50°; O1-C2-N3-C4 -167°; C2-N3-C4-N5 72° | 0.138
- 5: H9-O1-C2-N3 50°; O1-C2-N3-C4 -165°; C2-N3-C4-N5 172° | 0.145